Distorted molecules, calculated forces (eV/Å, ±0.009) and positions (Å). Atoms in the order of the SMILES, hydrogens last

## CO[P@](=O)(O)OCN

Energy above the relaxed shape: 6.035 eV

{"atoms": ["C", "O", "P", "O", "O", "O", "C", "N", "H", "H", "H", "H", "H", "H", "H", "H"],
 "forces": [[-5.868, 1.13, -9.096], [0.145, -0.798, 6.048], [-7.341, 4.526, -12.58], [2.887, -2.329, 6.613], [4.776, 2.274, -0.066], [-1.974, -4.537, -0.098], [3.991, -4.23, 4.14], [-5.756, 5.496, -1.604], [2.447, -0.183, 3.401], [0.758, -0.265, 1.863], [2.039, -0.596, 1.063], [-0.703, -0.322, 1.412], [-0.643, 0.806, 0.242], [0.266, 0.877, -1.639], [3.882, -1.702, -2.906], [1.095, -0.146, 3.21]],
 "positions": [[1.032, -2.335, -0.779], [0.367, -0.913, -1.152], [-0.398, -0.659, 0.343], [0.037, -1.169, 1.529], [-2.11, -1.422, -0.168], [-0.748, 1.037, 0.063], [0.327, 1.828, 0.364], [0.196, 3.159, 0.385], [1.569, -2.591, 0.01], [0.097, -2.904, -1.044], [1.299, -2.389, -1.851], [-2.502, -1.589, 0.665], [1.203, 1.484, -0.256], [0.574, 1.484, 1.464], [-0.809, 3.528, 1.124], [-0.191, 3.401, -0.663]]}

## C/N=C/COC(C)=O

Energy above the relaxed shape: 2.215 eV

{"atoms": ["C", "N", "C", "C", "O", "C", "C", "O", "H", "H", "H", "H", "H", "H", "H", "H", "H"],
 "forces": [[0.043, 0.059, -0.096], [0.681, -0.169, 0.23], [-2.436, -0.173, -2.374], [2.947, 3.904, 9.633], [-0.56, -0.751, -2.164], [1.086, 0.749, -1.574], [0.045, -0.147, -0.118], [-0.017, 0.169, -0.029], [0.013, -0.006, 0.012], [0.023, -0.016, 0.019], [0.03, -0.003, 0.008], [-1.056, 0.359, -0.133], [-1.209, -1.412, -2.761], [0.395, -2.602, -0.656], [0.033, 0.028, -0.016], [-0.001, 0.006, -0.001], [-0.02, 0.007, 0.018]],
 "positions": [[-2.926, 0.346, 1.531], [-1.511, 0.132, 1.766], [-0.811, -0.227, 0.772], [0.55, -0.615, 0.655], [1.438, 0.213, -0.009], [1.486, -0.321, -1.243], [2.364, 0.492, -2.145], [0.892, -1.321, -1.558], [-3.216, 0.198, 0.486], [-3.183, 1.36, 1.836], [-3.493, -0.337, 2.161], [-1.228, -0.364, -0.231], [0.969, -0.169, 1.924], [0.841, -1.578, 0.831], [2.398, 0.03, -3.125], [3.365, 0.554, -1.723], [1.973, 1.504, -2.221]]}

## O=C(C[SiH3])OC(=O)CCc1ccccc1

Energy above the relaxed shape: 1.759 eV

{"atoms": ["O", "C", "C", "Si", "O", "C", "O", "C", "C", "C", "C", "C", "C", "C", "C", "H", "H", "H", "H", "H", "H", "H", "H", "H", "H", "H", "H", "H", "H"],
 "forces": [[-1.199, 3.235, 0.035], [3.377, -4.09, 1.363], [-1.08, -0.759, -3.096], [-3.049, 3.264, 0.64], [-0.805, 0.832, -1.504], [1.199, 1.208, -2.265], [-1.247, -1.128, 1.572], [-0.985, -0.259, 4.164], [1.19, -0.778, -5.976], [0.224, 1.109, 0.087], [-3.266, 1.004, 3.634], [2.577, -1.342, -1.748], [2.107, -0.968, -0.143], [-0.936, 0.76, 3.095], [0.842, -1.23, -1.909], [0.58, 0.795, 1.325], [0.143, -0.136, 0.166], [2.189, -1.844, 1.176], [0.238, -0.422, -0.014], [-0.296, -0.542, -0.858], [1.077, -0.064, -0.909], [0.134, 0.391, -0.716], [-1.313, -0.691, 2.584], [0.527, 0.255, 1.481], [-0.439, 0.103, -1.45], [-0.403, 0.471, 0.923], [-1.103, 0.496, 0.087], [-0.22, -0.018, -1.915], [-0.062, 0.347, 0.171]],
 "positions": [[-0.03, 3.909, 1.487], [-0.024, 2.797, 1.165], [1.071, 1.822, 1.699], [2.444, 1.391, 0.31], [-0.797, 2.201, 0.202], [-1.729, 1.262, 0.547], [-1.85, 0.984, 1.683], [-2.409, 0.693, -0.734], [-2.348, -0.818, -0.491], [-0.93, -1.418, -0.608], [-0.224, -1.535, -1.896], [1.045, -1.91, -1.892], [1.712, -2.219, -0.709], [1.092, -2.138, 0.496], [-0.253, -1.656, 0.594], [1.537, 2.178, 2.561], [0.566, 0.878, 1.897], [3.289, 0.575, 0.972], [2.982, 2.726, -0.081], [1.755, 0.802, -0.785], [-3.486, 0.992, -0.563], [-1.925, 1.028, -1.614], [-2.807, -1.097, 0.368], [-2.929, -1.242, -1.394], [-0.8, -1.246, -2.719], [1.569, -2.113, -2.858], [2.762, -2.604, -0.77], [1.565, -2.325, 1.521], [-0.768, -1.675, 1.537]]}

## CCCC(=O)CCN

Energy above the relaxed shape: 0.527 eV

{"atoms": ["C", "C", "C", "C", "O", "C", "C", "N", "H", "H", "H", "H", "H", "H", "H", "H", "H", "H", "H", "H", "H"],
 "forces": [[-3.102, -1.153, -0.459], [-0.203, -0.083, 0.019], [0.011, 0.045, -0.062], [0.038, -0.019, -0.023], [-0.008, -0.001, -0.003], [-0.025, 0.01, -0.017], [0.014, 0.003, -0.013], [0.004, -0.001, 0.006], [3.649, 1.393, 0.594], [-0.175, -0.1, -0.049], [-0.191, -0.083, -0.018], [0.011, -0.01, -0.011], [0.0, 0.005, 0.001], [-0.026, -0.007, -0.007], [0.004, 0.007, 0.008], [0.008, 0.009, 0.02], [0.001, -0.007, 0.007], [-0.001, -0.001, 0.0], [-0.006, -0.004, 0.004], [0.0, 0.001, 0.003], [-0.003, -0.003, 0.002]],
 "positions": [[-2.806, 0.453, -0.816], [-2.33, 0.122, 0.592], [-0.927, 0.639, 0.866], [0.157, -0.1, 0.112], [-0.05, -1.169, -0.424], [1.519, 0.557, 0.078], [2.593, -0.326, -0.526], [2.807, -1.499, 0.317], [-4.013, -0.003, -1.023], [-2.149, 0.009, -1.561], [-2.825, 1.533, -0.976], [-3.013, 0.556, 1.323], [-2.341, -0.958, 0.739], [-0.673, 0.546, 1.927], [-0.845, 1.705, 0.635], [1.789, 0.841, 1.097], [1.413, 1.486, -0.491], [2.31, -0.576, -1.553], [3.525, 0.238, -0.569], [3.633, -1.997, 0.016], [2.026, -2.131, 0.199]]}